**Computed deprotonation enthalpies (gas phase, 298.15 K, machine-learned potential, ±3 kJ/mol)**

CCNS(=O)(=O)c1cccc(NC(C)=O)c1

ion formed: atom | deprotonation enthalpy (kJ/mol)
CCNS(=O)(=O)c1cccc([N-]C(C)=O)c1: N | 1413.0
CC[N-]S(=O)(=O)c1cccc(NC(C)=O)c1: N | 1426.6
[CH2-]C(=O)Nc1cccc(S(=O)(=O)NCC)c1: C | 1490.7

CCNS(=O)(=O)c1cccc([N+](=O)[O-])c1

CC[N-]S(=O)(=O)c1cccc([N+](=O)[O-])c1: N | 1400.8